**Calculated geometry (gas phase, Å, at the energy minimum)**

**CN(C)c1ccc(P(C)C)[nH]1, C8H15N2P**

26
CN(C)c1ccc(P(C)C)[nH]1 C8H15N2P
C 0.81 -1.32 -0.25
H -3.35 1.79 -2.64
H -0.27 1.37 -3.53
N 1.34 -0.71 2.16
C 0.36 -0.74 3.24
H 2.70 -1.89 3.20
H 1.28 -2.28 -0.34
C 2.22 -1.87 2.22
H -0.27 -1.63 3.19
C 0.11 -0.61 -1.26
H -3.37 0.71 -1.25
H 2.99 -1.78 1.45
H -2.46 0.25 -2.70
H -0.03 1.38 1.21
H 0.59 2.69 -2.72
H -0.27 0.14 3.20
P -1.30 1.96 -1.38
H -0.05 -0.94 -2.27
C 0.78 -0.54 0.89
C -0.39 2.28 -2.94
H 0.89 -0.73 4.19
H 1.68 -2.81 2.08
N 0.08 0.60 0.59
C -0.34 0.58 -0.72
C -2.76 1.09 -2.06
H -0.95 3.01 -3.53

Rotational constants (GHz): 2.386, 0.460, 0.434

**COC(=O)c1ccc(-c2ccc(F)cc2)[nH]1, C12H10FNO2**

26
COC(=O)c1ccc(-c2ccc(F)cc2)[nH]1 C12H10FNO2
C -0.66 -0.41 4.50
H 2.44 -0.66 -4.94
C 0.23 0.22 -1.76
C -0.88 1.55 -0.34
O 1.48 -1.54 -2.70
H 1.17 -1.48 4.30
H -1.44 2.37 0.07
H 1.38 -0.94 1.89
C -1.65 0.35 3.91
C -0.50 1.38 -1.69
H 1.19 0.08 -5.99
C -0.37 0.48 0.38
C 0.88 -0.50 -2.85
C 1.37 -0.55 -5.12
F -0.76 -0.70 5.81
C -0.46 0.17 1.80
H 0.74 -1.20 -0.31
C 0.42 -0.90 3.79
C -1.55 0.63 2.55
N 0.30 -0.31 -0.50
O 0.75 0.13 -4.03
H -2.48 0.70 4.50
H 0.93 -1.53 -5.26
H -2.32 1.21 2.07
C 0.52 -0.60 2.44
H -0.72 2.03 -2.52

Rotational constants (GHz): 1.958, 0.201, 0.184

**COC(=O)c1ccc(CO)[nH]1, C7H9NO3**

20
COC(=O)c1ccc(CO)[nH]1 C7H9NO3
N 0.85 0.35 -0.28
H -1.84 -1.44 -0.73
H -2.36 0.77 3.47
O -0.47 1.57 1.85
C 2.59 -0.27 -1.94
C -0.87 -0.97 -0.77
H 0.20 -1.98 -2.46
H 2.71 0.71 -2.40
H 3.55 -1.21 -0.54
O 3.64 -0.36 -0.98
H 2.70 -1.02 -2.73
H -2.99 2.01 2.38
C 1.24 -0.41 -1.34
H 1.41 1.03 0.21
C -2.92 0.94 2.56
C -1.04 0.71 1.21
O -2.28 0.29 1.45
H -3.91 0.50 2.62
C -0.43 0.02 0.08
C 0.19 -1.25 -1.66

Rotational constants (GHz): 2.927, 0.562, 0.484

**COC(=O)c1ccc([S@@](C)=O)[nH]1, C7H9NO3S**

21
COC(=O)c1ccc([S@@](C)=O)[nH]1 C7H9NO3S
C -0.14 -2.94 -2.48
C -0.76 -0.60 -1.36
O 0.83 2.15 1.88
H -0.05 0.70 -2.99
H -0.48 -3.89 -2.89
H 0.87 2.22 -0.93
O -0.23 0.31 2.63
O -2.16 -2.69 -0.82
N -0.68 -0.49 -0.01
H 0.07 2.65 3.74
H 0.47 -3.09 -1.60
C -0.02 0.66 0.31
S -1.61 -2.01 -2.01
C 0.34 1.29 -0.86
H 1.57 3.46 3.21
C -0.14 0.50 -1.93
H 0.40 -2.37 -3.24
H 1.60 1.77 3.77
C 0.17 0.99 1.72
C 1.03 2.53 3.24
H -1.10 -1.15 0.63

Rotational constants (GHz): 2.193, 0.398, 0.357

**COCc1ccc(-c2ccc(C#N)cc2)[nH]1, C13H12N2O**

28
COCc1ccc(-c2ccc(C#N)cc2)[nH]1 C13H12N2O
H -0.60 4.33 -0.45
C 1.40 1.09 1.06
N 0.02 -6.60 0.88
C -1.00 -3.26 0.62
C 0.31 -1.22 0.69
H 2.30 0.79 1.57
C 0.41 0.23 0.63
H 0.22 2.34 -2.44
H -1.38 0.68 -0.43
C -0.92 -1.87 0.58
C -0.57 3.04 -2.69
H 2.29 -3.96 1.05
H -2.03 3.49 0.18
C 1.46 -1.99 0.86
N -0.59 1.02 0.09
O -1.61 3.03 -1.72
H -1.84 -1.30 0.48
H 2.42 -1.50 0.93
C -1.13 3.38 -0.43
C 0.08 -5.44 0.84
H -0.14 4.04 -2.78
C -0.23 2.33 0.14
H -1.02 2.76 -3.63
H -1.96 -3.75 0.54
C 0.16 -4.01 0.80
H 1.55 3.32 0.95
C 1.39 -3.37 0.92
C 1.00 2.41 0.75

Rotational constants (GHz): 1.496, 0.218, 0.202

**COCc1ccc(C(C)=O)[nH]1, C8H11NO2**

22
COCc1ccc(C(C)=O)[nH]1 C8H11NO2
H 0.13 0.17 1.64
O -1.90 1.98 1.21
H -1.09 3.80 0.88
H -3.04 1.04 -0.24
C -1.20 0.02 0.00
C 3.05 -2.13 -0.24
C 0.82 -0.95 0.00
H -0.49 2.54 -0.21
C -1.04 -0.62 -1.22
H -2.12 3.21 -0.44
H 0.68 -1.81 -2.01
H 3.97 -2.27 0.31
H 2.59 -3.09 -0.46
H -1.77 -0.62 -2.02
N -0.07 -0.20 0.73
H -2.86 0.23 1.33
C -1.37 2.93 0.30
C -2.33 0.81 0.56
C 2.11 -1.29 0.58
H 3.26 -1.63 -1.19
O 2.41 -0.89 1.70
C 0.23 -1.23 -1.22

Rotational constants (GHz): 2.262, 0.630, 0.543